Vibrations, computed (isolated molecules, harmonic)

**CC(C)/C=[O+]/[O-], C4H8O2**

Vibrational wavenumbers, cm⁻¹: 84, 189, 195, 230, 268, 334, 434, 446, 602, 844, 899, 908, 936, 979, 990, 1106, 1158, 1215, 1308, 1336, 1383, 1411, 1430, 1494, 1499, 1506, 1512, 1528, 3011, 3042, 3052, 3122, 3128, 3131, 3138, 3156
Zero-point energy: 72.9 kcal/mol
Entropy at 298.15 K (vibrations below 60 cm^-1 counted as 60): 344.7 J/(mol K)
Rotational constants (GHz): 7.224, 2.098, 1.761

**CC(=O)O[C@H](C)C1CC1, C7H12O2**

Vibrational wavenumbers, cm⁻¹: 47, 67, 85, 97, 198, 208, 235, 298, 333, 382, 491, 507, 609, 650, 775, 834, 839, 865, 942, 950, 982, 1001, 1045, 1054, 1072, 1084, 1104, 1137, 1162, 1205, 1226, 1242, 1288, 1331, 1363, 1410, 1418, 1449, 1477, 1481, 1488, 1497, 1505, 1522, 1792, 3047, 3066, 3083, 3129, 3134, 3141, 3144, 3154, 3160, 3181, 3233, 3251
Zero-point energy: 113.6 kcal/mol
Entropy at 298.15 K (vibrations below 60 cm^-1 counted as 60): 416.1 J/(mol K)
Rotational constants (GHz): 2.548, 1.150, 0.913

**CCO[C@]12CCCC[C@H](O)[C@H]1[C@H]2OC(F)(F)F, C11H17F3O3**

Vibrational wavenumbers, cm⁻¹: 35, 47, 63, 66, 79, 92, 130, 168, 180, 218, 249, 263, 286, 306, 316, 326, 331, 373, 413, 444, 445, 469, 511, 546, 561, 616, 637, 673, 705, 732, 822, 824, 841, 866, 888, 897, 931, 964, 979, 994, 1008, 1053, 1072, 1083, 1101, 1115, 1117, 1128, 1152, 1169, 1182, 1188, 1198, 1229, 1245, 1257, 1266, 1289, 1299, 1303, 1308, 1312, 1351, 1368, 1388, 1395, 1396, 1402, 1412, 1432, 1433, 1482, 1491, 1493, 1494, 1498, 1504, 1509, 1533, 3012, 3016, 3027, 3033, 3038, 3050, 3051, 3057, 3073, 3080, 3092, 3098, 3132, 3136, 3172, 3185, 3828
Zero-point energy: 175.9 kcal/mol
Entropy at 298.15 K (vibrations below 60 cm^-1 counted as 60): 547.8 J/(mol K)
Rotational constants (GHz): 0.503, 0.393, 0.284

**CCO[C@]12CCCC[C@H](O)[C@@H]1[C@H]2OC(F)(F)F, C11H17F3O3**

Vibrational wavenumbers, cm⁻¹: 32, 51, 63, 66, 92, 108, 138, 153, 185, 222, 238, 261, 270, 316, 344, 366, 400, 420, 426, 446, 485, 508, 516, 538, 585, 620, 653, 703, 707, 737, 770, 815, 822, 856, 885, 904, 937, 950, 969, 981, 1028, 1046, 1050, 1074, 1093, 1110, 1119, 1132, 1150, 1159, 1188, 1193, 1196, 1223, 1238, 1260, 1263, 1285, 1303, 1310, 1320, 1329, 1350, 1357, 1374, 1377, 1384, 1395, 1405, 1434, 1462, 1481, 1490, 1494, 1497, 1500, 1508, 1516, 1534, 3018, 3028, 3033, 3044, 3047, 3049, 3060, 3068, 3071, 3078, 3097, 3097, 3130, 3134, 3165, 3177, 3776
Zero-point energy: 176.2 kcal/mol
Entropy at 298.15 K (vibrations below 60 cm^-1 counted as 60): 540.8 J/(mol K)
Rotational constants (GHz): 0.656, 0.330, 0.301

**CCO[C@]12CCCC[C@@H](O)[C@H]1[C@@H]2OC(F)(F)F, C11H17F3O3**

Vibrational wavenumbers, cm⁻¹: 34, 36, 54, 66, 103, 113, 145, 176, 185, 215, 230, 253, 260, 272, 285, 310, 334, 387, 404, 440, 445, 470, 478, 540, 607, 623, 660, 682, 738, 757, 789, 824, 842, 873, 881, 899, 909, 933, 971, 1000, 1017, 1025, 1059, 1078, 1081, 1111, 1133, 1143, 1148, 1161, 1180, 1188, 1193, 1221, 1231, 1261, 1275, 1285, 1292, 1313, 1316, 1324, 1353, 1372, 1387, 1398, 1398, 1404, 1410, 1433, 1448, 1482, 1485, 1492, 1494, 1498, 1509, 1518, 1535, 3003, 3016, 3020, 3029, 3031, 3048, 3050, 3061, 3072, 3079, 3080, 3098, 3128, 3136, 3171, 3198, 3840
Zero-point energy: 175.7 kcal/mol
Entropy at 298.15 K (vibrations below 60 cm^-1 counted as 60): 546.2 J/(mol K)
Rotational constants (GHz): 0.676, 0.336, 0.258

**C=C(CO/C=C\CC(=O)O)[S@](C)=O, C8H12O4S**

Vibrational wavenumbers, cm⁻¹: 40, 87, 99, 112, 118, 148, 179, 195, 210, 240, 256, 282, 307, 344, 385, 435, 436, 474, 549, 597, 666, 677, 715, 743, 770, 794, 858, 914, 938, 962, 965, 979, 981, 984, 985, 1017, 1055, 1097, 1126, 1192, 1220, 1270, 1292, 1295, 1339, 1365, 1389, 1424, 1448, 1454, 1464, 1486, 1488, 1517, 1671, 1715, 1772, 3006, 3042, 3064, 3073, 3113, 3136, 3143, 3152, 3160, 3193, 3238, 3362
Zero-point energy: 123.2 kcal/mol
Entropy at 298.15 K (vibrations below 60 cm^-1 counted as 60): 485.0 J/(mol K)
Rotational constants (GHz): 1.115, 0.559, 0.445